## Calculated bonds broken and formed (isolated molecules, 298.15 K, bond dissociation enthalpies in kcal/mol, ±0.5 kcal/mol)

Oc1cc(F)co1 + ammonia (N) → NF + 2-hydroxyfuran (Oc1ccco1); broken F-C in Oc1cc(F)co1 127.4, N-H in ammonia (N) 107.2; formed F-N in NF 69.7, C-H in 2-hydroxyfuran (Oc1ccco1) 119.6; ΔH 234.6 - 189.3 = 45.3 kcal/mol